Molecules relaxed and distorted: computed positions (Å); atoms in the order of the SMILES, hydrogens last

Clc1ccc(C[SiH2]c2ccccc2)cc1

0.156 eV higher:
Cl1: at (-4.222, -0.116, 2.606)
C2: at (-3.122, -0.479, 1.317)
C3: at (-3.455, -0.137, 0.013)
C4: at (-2.569, -0.438, -1.014)
C5: at (-1.356, -1.081, -0.759)
C6: at (-0.377, -1.345, -1.866)
Si7: at (0.700, 0.170, -2.174)
C8: at (1.567, 0.673, -0.607)
C9: at (0.904, 1.414, 0.381)
C10: at (1.538, 1.745, 1.573)
C11: at (2.849, 1.339, 1.800)
C12: at (3.525, 0.602, 0.833)
C13: at (2.886, 0.275, -0.360)
C14: at (-1.048, -1.408, 0.562)
C15: at (-1.921, -1.115, 1.601)
H16: at (-4.396, 0.353, -0.192)
H17: at (-2.828, -0.170, -2.030)
H18: at (0.268, -2.187, -1.612)
H19: at (-0.898, -1.601, -2.792)
H20: at (1.711, -0.137, -3.209)
H21: at (-0.177, 1.267, -2.638)
H22: at (-0.118, 1.734, 0.220)
H23: at (1.011, 2.319, 2.323)
H24: at (3.304, 1.577, 2.651)
H25: at (4.545, 0.288, 1.005)
H26: at (3.426, -0.293, -1.108)
H27: at (-0.107, -1.895, 0.785)
H28: at (-1.678, -1.373, 2.621)

Relaxed:
Cl1: at (-4.222, -0.116, 2.606)
C2: at (-3.122, -0.479, 1.317)
C3: at (-3.455, -0.137, 0.013)
C4: at (-2.569, -0.438, -1.014)
C5: at (-1.356, -1.081, -0.759)
C6: at (-0.377, -1.345, -1.866)
Si7: at (0.700, 0.170, -2.174)
C8: at (1.567, 0.673, -0.607)
C9: at (0.904, 1.414, 0.381)
C10: at (1.538, 1.745, 1.573)
C11: at (2.849, 1.339, 1.800)
C12: at (3.525, 0.602, 0.833)
C13: at (2.886, 0.275, -0.360)
C14: at (-1.048, -1.408, 0.562)
C15: at (-1.921, -1.115, 1.601)
H16: at (-4.396, 0.353, -0.192)
H17: at (-2.828, -0.170, -2.030)
H18: at (0.268, -2.187, -1.612)
H19: at (-0.898, -1.601, -2.792)
H20: at (1.711, -0.137, -3.209)
H21: at (-0.177, 1.267, -2.638)
H22: at (-0.118, 1.734, 0.220)
H23: at (1.011, 2.319, 2.323)
H24: at (3.343, 1.598, 2.726)
H25: at (4.545, 0.288, 1.005)
H26: at (3.426, -0.293, -1.108)
H27: at (-0.107, -1.895, 0.785)
H28: at (-1.678, -1.373, 2.621)

COC[C@@](O)(OC)[N+](=O)[O-]

2.051 eV higher:
C1: at (2.923, 0.006, -0.970)
O2: at (1.566, 0.375, -0.842)
C3: at (0.706, -0.548, -0.476)
C4: at (-0.589, -0.093, -0.035)
O5: at (-1.224, 0.129, -1.223)
O6: at (-1.259, -0.946, 0.785)
C7: at (-2.630, -0.619, 1.012)
N8: at (-0.471, 1.311, 0.680)
O9: at (-0.835, 2.293, 0.048)
O10: at (-0.031, 1.312, 1.809)
H11: at (3.433, 0.826, -1.465)
H12: at (3.375, -0.165, 0.010)
H13: at (3.025, -0.901, -1.573)
H14: at (1.229, -0.813, 0.818)
H15: at (0.776, -1.540, -0.750)
H16: at (-1.207, 1.085, -1.383)
H17: at (-3.005, -1.384, 1.681)
H18: at (-3.188, -0.623, 0.080)
H19: at (-2.715, 0.357, 1.494)

Relaxed:
C1: at (2.923, 0.006, -0.970)
O2: at (1.566, 0.375, -0.842)
C3: at (0.826, -0.609, -0.177)
C4: at (-0.589, -0.093, -0.035)
O5: at (-1.224, 0.129, -1.223)
O6: at (-1.259, -0.946, 0.785)
C7: at (-2.630, -0.619, 1.012)
N8: at (-0.471, 1.311, 0.680)
O9: at (-0.835, 2.293, 0.048)
O10: at (-0.031, 1.312, 1.809)
H11: at (3.433, 0.826, -1.465)
H12: at (3.375, -0.165, 0.010)
H13: at (3.025, -0.901, -1.573)
H14: at (1.229, -0.813, 0.818)
H15: at (0.776, -1.540, -0.750)
H16: at (-1.207, 1.085, -1.383)
H17: at (-3.005, -1.384, 1.681)
H18: at (-3.188, -0.623, 0.080)
H19: at (-2.715, 0.357, 1.494)

COC/C(=N\O)c1ccc([N+](=O)[O-])cc1

Relaxed:
C1: at (0.641, -3.384, -0.156)
O2: at (1.043, -2.399, 0.779)
C3: at (-0.057, -1.819, 1.453)
C4: at (-0.876, -0.940, 0.534)
N5: at (-2.029, -1.253, 0.067)
O6: at (-2.476, -2.497, 0.512)
C7: at (-0.340, 0.372, 0.112)
C8: at (-1.187, 1.352, -0.418)
C9: at (-0.687, 2.585, -0.802)
C10: at (0.670, 2.829, -0.648)
N11: at (1.205, 4.135, -1.048)
O12: at (0.420, 4.953, -1.506)
O13: at (2.403, 4.327, -0.900)
C14: at (1.536, 1.883, -0.128)
C15: at (1.023, 0.649, 0.253)
H16: at (0.094, -4.189, 0.340)
H17: at (0.008, -2.959, -0.939)
H18: at (1.549, -3.778, -0.602)
H19: at (0.363, -1.206, 2.247)
H20: at (-0.691, -2.586, 1.894)
H21: at (-3.328, -2.571, 0.077)
H22: at (-2.240, 1.139, -0.519)
H23: at (-1.326, 3.354, -1.206)
H24: at (2.585, 2.112, -0.032)
H25: at (1.691, -0.108, 0.635)

0.505 eV higher:
C1: at (0.665, -3.388, -0.172)
O2: at (1.032, -2.389, 0.784)
C3: at (-0.056, -1.828, 1.460)
C4: at (-0.849, -0.952, 0.545)
N5: at (-1.997, -1.253, 0.044)
O6: at (-2.517, -2.494, 0.524)
C7: at (-0.352, 0.399, 0.114)
C8: at (-1.182, 1.338, -0.413)
C9: at (-0.675, 2.595, -0.827)
C10: at (0.674, 2.810, -0.677)
N11: at (1.203, 4.129, -1.047)
O12: at (0.396, 5.002, -1.505)
O13: at (2.423, 4.310, -0.876)
C14: at (1.505, 1.918, -0.144)
C15: at (1.026, 0.657, 0.293)
H16: at (0.100, -4.182, 0.306)
H17: at (0.005, -2.943, -0.933)
H18: at (1.557, -3.764, -0.625)
H19: at (0.315, -1.212, 2.262)
H20: at (-0.685, -2.562, 1.912)
H21: at (-3.314, -2.585, 0.094)
H22: at (-2.266, 1.127, -0.546)
H23: at (-1.339, 3.375, -1.189)
H24: at (2.574, 2.146, -0.029)
H25: at (1.696, -0.128, 0.639)

C#CCC(=O)O[C@@H](C=C)OC(F)(F)F

Relaxed:
C1: at (2.478, 1.226, 2.481)
C2: at (1.283, 1.219, 2.346)
C3: at (-0.167, 1.231, 2.179)
C4: at (-0.594, 1.044, 0.741)
O5: at (-1.362, 1.753, 0.157)
O6: at (0.000, -0.053, 0.215)
C7: at (-0.330, -0.395, -1.114)
C8: at (0.908, -0.566, -1.929)
C9: at (2.124, -0.252, -1.495)
O10: at (-0.993, -1.656, -1.105)
C11: at (-2.320, -1.631, -0.880)
F12: at (-2.633, -1.097, 0.303)
F13: at (-2.977, -0.930, -1.806)
F14: at (-2.758, -2.874, -0.905)
H15: at (3.533, 1.233, 2.606)
H16: at (-0.590, 2.171, 2.523)
H17: at (-0.612, 0.420, 2.759)
H18: at (-0.995, 0.365, -1.524)
H19: at (0.741, -0.954, -2.924)
H20: at (2.983, -0.381, -2.135)
H21: at (2.283, 0.130, -0.497)

8.641 eV higher:
C1: at (2.395, 1.317, 2.480)
C2: at (1.404, 1.191, 2.416)
C3: at (-0.192, 1.316, 2.201)
C4: at (-0.544, 1.105, 0.730)
O5: at (-1.385, 1.834, 0.223)
O6: at (-0.007, -0.029, 0.226)
C7: at (-0.328, -0.352, -1.155)
C8: at (1.055, -0.525, -1.915)
C9: at (2.060, -0.252, -1.512)
O10: at (-0.999, -1.629, -1.165)
C11: at (-2.438, -1.665, -0.864)
F12: at (-2.531, -1.076, 0.224)
F13: at (-2.938, -1.056, -1.659)
F14: at (-2.729, -2.890, -0.814)
H15: at (3.462, 1.274, 2.564)
H16: at (-0.582, 2.103, 2.517)
H17: at (-0.576, 0.428, 2.699)
H18: at (-1.010, 0.403, -1.497)
H19: at (0.798, -0.812, -3.001)
H20: at (2.940, -0.258, -2.112)
H21: at (2.249, 0.104, -0.510)

OB(O)/C=N/Cc1cccs1

Relaxed:
O1: at (3.033, -0.177, 1.931)
B2: at (3.186, -0.152, 0.586)
O3: at (4.370, 0.176, 0.012)
C4: at (1.956, -0.511, -0.333)
N5: at (0.871, -0.831, 0.261)
C6: at (-0.288, -1.160, -0.558)
C7: at (-1.433, -0.249, -0.249)
C8: at (-2.130, 0.534, -1.124)
C9: at (-3.174, 1.271, -0.499)
C10: at (-3.243, 1.031, 0.843)
S11: at (-2.044, -0.083, 1.349)
H12: at (2.125, -0.429, 2.137)
H13: at (5.045, 0.376, 0.664)
H14: at (2.009, -0.489, -1.427)
H15: at (-0.558, -2.193, -0.331)
H16: at (-0.064, -1.091, -1.628)
H17: at (-1.903, 0.578, -2.180)
H18: at (-3.836, 1.947, -1.018)
H19: at (-3.922, 1.456, 1.561)

7.507 eV higher:
O1: at (3.165, -0.195, 1.657)
B2: at (3.155, -0.092, 0.523)
O3: at (4.376, 0.370, 0.069)
C4: at (1.844, -0.643, -0.383)
N5: at (0.686, -0.795, 0.256)
C6: at (-0.319, -1.016, -0.584)
C7: at (-1.307, -0.143, -0.210)
C8: at (-2.145, 0.263, -1.306)
C9: at (-3.310, 1.179, -0.527)
C10: at (-3.474, 1.236, 0.743)
S11: at (-2.057, 0.003, 1.268)
H12: at (2.403, -0.337, 2.077)
H13: at (4.973, 0.458, 0.625)
H14: at (1.975, -0.442, -1.389)
H15: at (-0.471, -2.151, -0.468)
H16: at (0.012, -0.907, -1.557)
H17: at (-2.013, 0.652, -2.275)
H18: at (-3.721, 1.878, -1.153)
H19: at (-3.984, 1.551, 1.486)

O=C(Cl)/C=C/[C@@H](O)c1ccco1

Relaxed:
O1: at (-3.157, -2.061, -1.263)
C2: at (-2.074, -2.370, -1.644)
Cl3: at (-1.886, -3.420, -3.073)
C4: at (-0.776, -1.978, -1.066)
C5: at (-0.762, -1.196, 0.014)
C6: at (0.487, -0.730, 0.682)
O7: at (1.609, -1.305, 0.034)
C8: at (0.550, 0.761, 0.678)
C9: at (-0.176, 1.744, 0.091)
C10: at (0.447, 2.978, 0.465)
C11: at (1.503, 2.647, 1.243)
O12: at (1.582, 1.295, 1.393)
H13: at (0.129, -2.332, -1.533)
H14: at (-1.698, -0.870, 0.451)
H15: at (0.455, -1.066, 1.727)
H16: at (2.397, -0.897, 0.401)
H17: at (-1.040, 1.607, -0.534)
H18: at (0.148, 3.973, 0.187)
H19: at (2.258, 3.220, 1.747)

0.335 eV higher:
O1: at (-3.195, -2.061, -1.259)
C2: at (-2.068, -2.387, -1.651)
Cl3: at (-1.857, -3.374, -3.076)
C4: at (-0.736, -1.984, -1.087)
C5: at (-0.787, -1.189, 0.028)
C6: at (0.483, -0.708, 0.706)
O7: at (1.601, -1.272, 0.020)
C8: at (0.554, 0.759, 0.666)
C9: at (-0.172, 1.747, 0.123)
C10: at (0.473, 2.977, 0.456)
C11: at (1.484, 2.631, 1.244)
O12: at (1.593, 1.275, 1.390)
H13: at (0.124, -2.323, -1.552)
H14: at (-1.724, -0.856, 0.442)
H15: at (0.439, -1.092, 1.722)
H16: at (2.404, -0.872, 0.405)
H17: at (-1.047, 1.584, -0.548)
H18: at (0.146, 3.974, 0.205)
H19: at (2.227, 3.231, 1.761)